Computed geometry (gas phase, Å, at the energy minimum)

CC(C)(C)[C@@H]1C[C@@H](NCn2ccc(Br)c2)[C@@H](N)O[C@@H]2C[C@H]12, C16H26BrN3O

47
CC(C)(C)[C@@H]1C[C@@H](NCn2ccc(Br)c2)[C@@H](N)O[C@@H]2C[C@H]12 C16H26BrN3O
H 1.16 0.25 0.47
H 1.45 2.75 0.43
H 0.03 -1.30 1.79
C 3.53 -2.92 1.28
C 3.03 -4.03 0.57
C 2.44 -2.14 1.60
N 1.31 -2.75 1.12
C -1.30 2.46 -2.13
C -0.53 2.19 1.14
N -1.48 -1.82 -2.56
C -0.31 -1.00 -2.43
C 1.66 -3.91 0.48
H -2.61 2.22 1.78
H 0.93 -4.54 0.01
H 1.00 0.97 -1.11
H 0.10 2.35 3.20
H -2.22 3.46 0.59
C -1.70 1.49 -1.04
H 0.14 3.73 -0.24
H 4.56 -2.72 1.53
H -0.70 -2.90 1.64
H 0.66 3.97 1.43
H 2.38 -1.21 2.14
C -1.56 1.04 -2.47
H -1.38 0.30 0.65
Br 4.04 -5.44 -0.12
O -0.45 0.34 -2.92
H 0.45 -1.41 -3.09
H -0.26 2.74 -2.19
H -0.86 -2.68 -0.62
C 0.48 0.37 -0.37
C -1.84 2.92 1.46
C 0.49 3.22 0.65
H 0.94 1.08 2.32
C 0.26 -1.02 -0.98
H -0.73 0.84 2.84
C -0.03 -2.18 1.16
H -1.68 3.64 2.26
H -2.00 3.23 -2.43
C -0.80 1.06 0.11
C -0.02 1.57 2.45
H -2.48 0.80 -2.99
H -2.24 -1.47 -1.98
H 1.25 -1.48 -1.06
H -1.79 -1.84 -3.52
H -2.74 1.60 -0.74
N -0.60 -1.85 -0.12

Rotational constants (GHz): 0.472, 0.111, 0.098

CC(C)(C)[C@@H]1C[C@@H](NCn2ccc(Br)c2)[C@H](N)O[C@@H]2C[C@@H]12, C16H26BrN3O

47
CC(C)(C)[C@@H]1C[C@@H](NCn2ccc(Br)c2)[C@H](N)O[C@@H]2C[C@@H]12 C16H26BrN3O
H 1.23 -3.49 2.31
H -1.18 3.34 -2.57
C -0.89 0.94 0.87
H -1.76 1.15 1.50
N 2.07 -1.65 1.59
H -0.33 1.92 -3.18
H -2.65 -1.13 1.59
H 3.24 -0.30 0.43
C 1.37 1.55 -1.09
H -0.75 -0.29 -1.64
O -2.51 -1.61 -0.41
H 1.28 0.63 -1.66
H -0.40 -1.73 2.65
H -0.06 1.42 1.38
H -2.38 -3.43 1.31
H 0.55 3.43 -2.92
H -2.59 -0.57 -3.07
N -1.55 -2.85 1.31
H -3.44 0.94 -2.51
H 2.19 2.13 -1.53
H -1.94 2.27 -0.47
H -3.36 0.27 -0.20
C 1.91 -3.01 1.62
C -2.72 -0.31 -0.86
H 4.12 -2.57 -0.79
H 0.07 -0.93 0.22
H 1.12 4.22 -0.64
H 0.51 3.39 0.79
C 2.97 -1.33 0.61
H -0.90 -3.25 0.64
C -1.90 -1.52 0.89
C -0.24 2.79 -2.53
H 1.67 1.30 -0.07
N -0.10 -0.81 2.33
C -1.54 0.40 -1.39
C -2.74 0.15 -2.28
C 0.09 2.37 -1.10
H 1.66 0.28 2.14
C -0.65 -0.59 0.99
C -1.11 1.56 -0.54
H -0.61 4.26 -0.28
Br 2.89 -5.37 0.27
C 3.41 -2.49 0.01
C 0.29 3.63 -0.25
C 1.33 -0.71 2.43
H 1.61 -0.88 3.47
C 2.72 -3.54 0.65

Rotational constants (GHz): 0.393, 0.129, 0.118

CC(C)(C)[C@@H]1C[C@@H](NN)CCN([C@@H](O)[C@@H]2CSc3ncsc3C2)C1, C17H30N4OS2

54
CC(C)(C)[C@@H]1C[C@@H](NN)CCN([C@@H](O)[C@@H]2CSc3ncsc3C2)C1 C17H30N4OS2
C -2.15 1.18 -0.08
C -2.12 -2.98 -1.20
H -3.55 1.17 1.39
H -2.02 -0.08 -3.07
H -1.61 3.20 0.39
N -4.00 2.68 0.13
H 0.08 -1.47 -3.38
H 4.68 1.41 2.34
C -1.19 2.20 0.52
C 3.27 -1.39 2.10
C 0.28 0.06 -1.21
H -2.20 1.33 -1.16
H -1.39 -3.61 -0.68
H -2.58 -3.59 -1.99
H -2.67 -0.85 0.30
H 0.83 2.88 0.49
H -1.34 -0.26 1.27
H 1.77 -4.08 3.06
C 2.20 -0.66 2.54
C -1.43 -1.76 -1.82
H -0.19 -1.66 -0.08
S 4.68 -0.75 1.28
C 4.30 1.03 1.39
C 2.02 0.82 2.45
H 2.66 2.53 -1.08
H -3.84 3.31 0.91
H 1.11 -0.48 -1.67
H -2.90 -2.71 -0.50
C -0.37 -2.28 -2.80
N 3.19 -2.75 2.26
N 0.83 0.90 -0.14
S 1.03 -1.74 3.19
H -3.27 -0.61 -1.95
N -3.53 1.36 0.39
H 0.14 2.64 -1.11
O 2.90 1.61 -1.15
H -0.82 -2.98 -3.50
C -0.75 -0.94 -0.69
H 2.75 2.47 1.30
C 2.06 -3.06 2.82
H 2.58 -0.14 -0.24
H 4.86 1.48 0.58
C -2.46 -0.95 -2.59
H -5.00 2.62 -0.01
C -1.76 -0.26 0.26
C 2.26 0.89 -0.09
H 0.97 1.07 2.34
C 2.81 1.37 1.26
H 2.38 1.30 3.37
H 0.43 -2.81 -2.27
H -1.10 2.00 1.59
C 0.21 2.21 -0.10
H -2.90 -1.57 -3.38
H -0.15 0.68 -2.00

Rotational constants (GHz): 0.286, 0.144, 0.132

CC(C)(C)[C@@H]1C[C@@H](NN)CCN([C@@H](O)[C@H]2CSc3ncsc3C2)C1, C17H30N4OS2

54
CC(C)(C)[C@@H]1C[C@@H](NN)CCN([C@@H](O)[C@H]2CSc3ncsc3C2)C1 C17H30N4OS2
H -2.53 -3.19 0.59
C 0.25 -0.40 -1.05
H 0.98 -0.94 -1.67
C 1.71 2.11 -0.29
H 2.29 0.80 1.30
C 0.47 2.75 0.31
H 0.34 3.76 -0.09
C 1.97 0.71 0.26
H -0.79 -2.26 -0.88
H -2.40 -1.33 2.23
H -3.00 0.28 -3.49
C -1.63 -1.61 1.49
H 3.82 2.48 -0.43
H 2.83 3.90 -0.71
H -2.97 -0.99 -0.02
H 3.36 -0.62 -0.10
C -1.83 -1.12 -2.34
C 2.94 3.01 -0.09
C 3.09 3.41 1.35
H -0.32 -0.33 2.61
H 1.56 2.02 -1.37
H 0.94 -2.21 0.58
H 0.06 0.55 -1.55
S 0.48 2.85 2.12
N -1.95 -3.87 2.34
H -0.34 -2.31 -3.39
H -2.45 -3.20 -2.28
C 0.89 -1.28 1.15
S 4.56 3.98 2.03
O 3.06 0.19 -0.52
N 0.79 -0.11 0.27
C 3.79 4.12 3.56
H -3.43 -2.18 -3.34
H -2.44 -3.35 3.06
H -1.77 1.06 -2.51
N 2.53 3.79 3.58
C -0.28 -1.31 2.13
H 1.82 -1.21 1.72
H -3.24 0.44 -1.75
C 2.13 3.39 2.33
H -0.15 -0.57 -3.63
H 4.32 4.48 4.42
C -1.05 -1.21 -1.00
C -2.50 0.24 -2.53
C -0.88 -1.37 -3.52
H -0.42 2.16 0.08
H -1.45 -1.43 -4.44
N -1.74 -3.04 1.19
C -2.90 -2.21 -2.38
H -1.81 0.24 0.43
H -3.65 -2.09 -1.60
H -1.05 -4.12 2.71
H -0.08 -2.05 2.91
C -1.92 -0.82 0.21

Rotational constants (GHz): 0.378, 0.113, 0.102

CC(C)(C)[C@@H]1C[C@@H](NN)CCN([C@H](O)[C@@H]2CSc3ncsc3C2)C1, C17H30N4OS2

54
CC(C)(C)[C@@H]1C[C@@H](NN)CCN([C@H](O)[C@@H]2CSc3ncsc3C2)C1 C17H30N4OS2
H 0.63 -2.19 -2.67
C 1.30 -2.47 -1.85
C 1.52 -0.24 -0.54
C 2.17 -1.28 -1.46
H 1.56 -0.63 0.49
C 0.42 -2.99 -0.71
O -2.87 -0.01 -0.94
C -0.91 -2.27 -0.57
N -2.87 3.91 4.05
N 1.46 -4.57 -2.97
H 2.52 -0.82 -2.38
H 0.81 2.23 0.61
H 1.36 -5.33 -2.30
C -3.60 2.37 2.45
C 2.32 1.09 -0.52
S -5.00 3.34 2.73
H 3.98 0.19 0.56
H 3.07 -1.68 -0.97
C -3.56 1.25 1.46
H -1.39 -2.29 -1.57
H 2.45 1.32 -2.68
H -3.02 -0.80 -1.47
C 3.81 0.81 -0.32
H 0.96 -2.97 0.24
C -2.12 0.87 1.11
N -0.82 -0.91 -0.05
H -0.31 0.25 2.11
H -4.56 5.10 4.39
C 0.03 -0.03 -0.85
H 2.72 2.80 -1.77
H -2.68 -1.16 0.76
S -0.97 2.16 3.30
C -2.59 2.82 3.24
C -2.13 -0.37 0.23
C -1.29 0.64 2.36
N 2.19 -3.47 -2.42
H -4.07 0.37 1.87
H 2.01 1.41 1.61
H -1.69 1.70 0.54
C -4.10 4.27 3.87
H 1.09 2.17 -1.96
H 2.83 -3.79 -1.70
H -1.79 -0.08 3.01
C 1.86 1.94 0.67
H -4.10 1.52 0.55
H 1.99 -4.92 -3.75
H -0.16 -0.15 -1.92
H 0.17 -4.03 -0.93
C 2.13 1.88 -1.81
H 2.44 2.87 0.71
H 4.35 1.74 -0.19
H -1.55 -2.83 0.11
H 4.24 0.29 -1.18
H -0.24 0.99 -0.61

Rotational constants (GHz): 0.393, 0.101, 0.088

CC(C)(C)[C@@H]1C[C@@H](NO)[C@H]2C[C@@H](C[C@H](O)c3nnc[nH]3)C[C@H]2O1, C16H28N4O3

51
CC(C)(C)[C@@H]1C[C@@H](NO)[C@H]2C[C@@H](C[C@H](O)c3nnc[nH]3)C[C@H]2O1 C16H28N4O3
H -0.97 2.03 3.54
H -1.38 -1.72 -0.52
C -1.00 -0.33 1.88
H -1.13 1.50 0.81
H -1.70 -2.87 1.80
H 0.67 -1.47 2.65
H 0.27 3.29 3.51
H 2.12 2.09 0.51
N -0.81 1.29 -4.56
C -0.56 -1.74 -3.05
H 0.13 1.42 -1.55
H 2.07 -0.41 0.52
H -1.13 -3.18 4.22
H 0.74 3.19 0.41
C -0.77 0.79 -3.36
H -2.37 -0.12 -4.64
H 0.79 -3.05 -2.11
H -1.86 -0.38 -1.98
C 1.39 2.66 1.10
C 0.32 2.64 -3.32
N -0.88 -2.77 2.39
N -0.08 1.61 -2.53
H 0.91 3.47 -2.97
H 1.94 3.40 1.68
H 0.99 0.41 3.70
H -1.92 -0.57 1.34
C -0.14 -1.60 1.94
C 0.31 -2.10 -1.84
H 0.06 -1.67 -3.95
C -1.45 -0.49 -2.98
C -0.48 -2.34 -0.54
H -0.80 -3.38 -0.45
H -1.29 -0.05 2.89
C 1.17 -0.70 -0.02
C 1.45 -1.12 -1.46
C -0.33 0.84 1.17
O -1.45 -2.46 3.68
H -0.97 3.25 2.26
H 1.53 -0.26 -2.12
O -2.54 -0.68 -3.87
C -0.33 2.63 2.88
H 2.41 -1.63 -1.48
N -0.10 2.48 -4.55
O 0.27 0.41 -0.06
C 0.47 -1.92 0.58
C 0.59 1.75 2.03
H 2.13 1.74 3.52
H -1.26 -2.56 -3.21
H 2.23 0.36 2.44
H 1.23 -2.70 0.71
C 1.54 1.01 2.97

Rotational constants (GHz): 0.372, 0.193, 0.149